## Enthalpies of homolysis (computed, gas phase, 298.15 K, from a machine-learned potential, ±0.02 eV)

### COC(=O)c1cc(C(C)=O)n[nH]1

bond	radicals formed	enthalpy of homolysis (eV)
C-C	COC(=O)c1cc([C]=O)n[nH]1 + [CH3]	3.813
C-O	[CH3] + CC(=O)c1cc(C([O])=O)[nH]n1	3.955
C-H	[CH2]C(=O)c1cc(C(=O)OC)[nH]n1 + [H]	4.160
C-H	[CH2]OC(=O)c1cc(C(C)=O)n[nH]1 + [H]	4.325
C-O	C[O] + CC(=O)c1cc([C]=O)[nH]n1	4.443
C-C	COC(=O)c1c[c]n[nH]1 + C[C]=O	4.525
N-H	COC(=O)C1=CC(C(C)=O)=N[N]1 + [H]	4.941
C-C	CO[C]=O + CC(=O)c1c[c][nH]n1	4.990
C-H	COC(=O)c1[c]c(C(C)=O)n[nH]1 + [H]	5.328

### COC(=O)c1cc(CN)[nH]n1

bond	radicals formed	enthalpy of homolysis (eV)
C-N	[CH2]c1cc(C(=O)OC)n[nH]1 + [NH2]	3.259
C-H	COC(=O)c1cc([CH]N)[nH]n1 + [H]	3.651
C-O	[CH3] + NCc1cc(C([O])=O)n[nH]1	3.793
C-H	[CH2]OC(=O)c1cc(CN)[nH]n1 + [H]	4.292
C-O	C[O] + NCc1cc([C]=O)n[nH]1	4.314
N-H	COC(=O)c1cc(C[NH])[nH]n1 + [H]	4.354
C-C	COC(=O)c1c[c][nH]n1 + [CH2]N	4.562
N-H	COC(=O)C1=N[N]C(CN)=C1 + [H]	4.698
C-C	CO[C]=O + NCc1c[c]n[nH]1	4.811
C-H	COC(=O)c1[c]c(CN)[nH]n1 + [H]	5.283

### COC(=O)c1cc(CO)n[nH]1

bond	radicals formed	enthalpy of homolysis (eV)
C-H	COC(=O)c1cc([CH]O)n[nH]1 + [H]	3.608
C-O	[CH2]c1cc(C(=O)OC)[nH]n1 + [OH]	3.625
C-O	[CH3] + [O]C(=O)c1cc(CO)n[nH]1	3.929
C-H	[CH2]OC(=O)c1cc(CO)n[nH]1 + [H]	4.317
C-O	C[O] + O=[C]c1cc(CO)n[nH]1	4.424
C-C	COC(=O)c1c[c]n[nH]1 + [CH2]O	4.575
O-H	COC(=O)c1cc(C[O])n[nH]1 + [H]	4.575
N-H	COC(=O)C1=CC(CO)=N[N]1 + [H]	4.776
C-C	CO[C]=O + OCc1c[c][nH]n1	4.975
C-H	COC(=O)c1[c]c(CO)n[nH]1 + [H]	5.268